Relaxed molecules, calculated positions (Å). Atoms in the order of the SMILES, hydrogens last

## CC(=O)C[C@H](Br)CS

Double bond: C2=O3

Angles: C1–C2–O3 122°, C1–C2–C4 116°, O3–C2–C4 122°, C2–C4–C5 113°, C4–C5–Br6 108°, C4–C5–C7 115°, Br6–C5–C7 109°, C5–C7–S8 116°

C5 [C@H]: H14, Br6, C7 anticlockwise seen from C4

atom x y z
C1 0.006 -1.011 2.398
C2 -0.400 -0.028 1.335
O3 -0.574 1.148 1.572
C4 -0.575 -0.597 -0.059
C5 -0.663 0.477 -1.122
Br6 -1.109 -0.380 -2.828
C7 0.587 1.324 -1.292
S8 2.133 0.411 -1.515
H9 -0.582 -1.925 2.327
H10 1.049 -1.283 2.237
H11 -0.104 -0.563 3.381
H12 -1.490 -1.193 -0.054
H13 0.244 -1.283 -0.274
H14 -1.504 1.137 -0.929
H15 0.453 2.023 -2.114
H16 0.724 1.898 -0.376
H17 1.805 -0.153 -2.683

## N#CCC(=O)/C=C\[C@H](O)c1ccncc1

Double bonds: C4=O5, C6=C7
Triple bond: N1#C2
Aromatic bonds: C10:C11, C10:C15, C11:C12, C12:N13, N13:C14, C14:C15

Angles: N1–C2–C3 178°, C2–C3–C4 113°, C3–C4–O5 119°, C3–C4–C6 117°, O5–C4–C6 124°, C4–C6–C7 124°, C6–C7–C8 125°, C7–C8–O9 111°, C7–C8–C10 111°, O9–C8–C10 109°, C8–C10–C11 122°, C8–C10–C15 120°, C11–C10–C15 118°, C10–C11–C12 119°, C11–C12–N13 124°, C12–N13–C14 117°, N13–C14–C15 124°, C10–C15–C14 119°

C8 [C@H]: H20, O9, C10 anticlockwise seen from C7
C6=C7 Z: C4 and C8 on the same side

atom x y z
N1 1.817 -4.474 1.429
C2 2.422 -3.682 0.845
C3 3.154 -2.654 0.112
C4 2.346 -1.378 -0.111
O5 2.489 -0.772 -1.156
C6 1.475 -0.928 0.987
C7 0.474 -0.050 0.830
C8 0.077 0.602 -0.479
O9 1.000 1.609 -0.838
C10 -1.302 1.199 -0.380
C11 -1.538 2.553 -0.572
C12 -2.843 3.024 -0.457
N13 -3.895 2.254 -0.172
C14 -3.652 0.952 0.010
C15 -2.390 0.383 -0.082
H16 4.047 -2.386 0.682
H17 3.473 -3.030 -0.857
H18 1.655 -1.364 1.961
H19 -0.105 0.223 1.706
H20 0.055 -0.172 -1.254
H21 1.795 1.136 -1.106
H22 -0.725 3.221 -0.808
H23 -3.052 4.075 -0.603
H24 -4.512 0.336 0.238
H25 -2.266 -0.681 0.073

## COc1ccc(C/C=C\P(C)C)cc1

Double bond: C8=C9
Aromatic bonds: C3:C4, C3:C14, C4:C5, C5:C6, C6:C13, C13:C14

Angles: C1–O2–C3 117°, O2–C3–C4 125°, O2–C3–C14 116°, C4–C3–C14 120°, C3–C4–C5 119°, C4–C5–C6 122°, C5–C6–C7 122°, C5–C6–C13 118°, C7–C6–C13 120°, C6–C7–C8 111°, C7–C8–C9 126°, C8–C9–P10 125°, C9–P10–C11 98°, C9–P10–C12 99°, C11–P10–C12 99°, C6–C13–C14 121°, C3–C14–C13 120°

C8=C9 Z: C7 and P10 on the same side

atom x y z
C1 2.338 -4.204 2.744
O2 2.492 -3.379 1.608
C3 1.713 -2.264 1.549
C4 0.813 -1.879 2.535
C5 0.068 -0.710 2.363
C6 0.202 0.078 1.230
C7 -0.627 1.322 1.020
C8 -1.789 1.044 0.110
C9 -1.929 1.470 -1.151
P10 -0.725 2.488 -2.055
C11 -0.463 1.363 -3.489
C12 -1.897 3.666 -2.843
C13 1.113 -0.329 0.249
C14 1.863 -1.480 0.402
H15 1.317 -4.582 2.821
H16 3.021 -5.036 2.606
H17 2.596 -3.671 3.660
H18 0.682 -2.463 3.432
H19 -0.626 -0.414 3.140
H20 -0.008 2.112 0.596
H21 -1.002 1.671 1.984
H22 -2.560 0.401 0.526
H23 -2.817 1.162 -1.699
H24 0.117 0.498 -3.171
H25 -1.407 1.019 -3.912
H26 0.100 1.888 -4.261
H27 -2.735 3.147 -3.314
H28 -1.371 4.248 -3.599
H29 -2.282 4.352 -2.091
H30 1.236 0.274 -0.642
H31 2.573 -1.794 -0.349